## Bonds broken and formed, calculated (isolated molecules, 298.15 K, bond dissociation enthalpies in kJ/mol, machine-learned potential, ±2 kJ/mol)

C=CCCOC(=O)CC1CO1 + OO (hydrogen peroxide) -> O=C(CC1CO1)OCCO + C=CO (vinyl alcohol): ΔH -227.9 kJ/mol
  broken: C-C in C=CCCOC(=O)CC1CO1 425.0, O-O in OO (hydrogen peroxide) 209.5
  formed: C-O in O=C(CC1CO1)OCCO 403.6, C-O in C=CO (vinyl alcohol) 458.8